One bond to hydrogen stretched or pressed, calculated positions (Å) and forces (kJ/mol/Å, ±0.9). Atoms in the order of the SMILES, hydrogens last

molecule                        bond    relaxed length (Å)  length (Å)  force on H, away from its neighbour (kJ/mol/Å)  energy above the relaxed shape (kJ/mol)
C=C[C@H](OC(=O)CC)c1ccc(Cl)cc1  C8–H24  1.088               0.958       614.6                                           35.0

C=C[C@H](OC(=O)CC)c1ccc(Cl)cc1

{"atoms": ["C", "C", "C", "O", "C", "O", "C", "C", "C", "C", "C", "C", "Cl", "C", "C", "H", "H", "H", "H", "H", "H", "H", "H", "H", "H", "H", "H", "H"],
 "positions": [[2.95, -1.675, -0.16], [2.375, -0.719, -0.885], [1.231, 0.139, -0.443], [0.871, -0.243, 0.898], [0.263, 0.711, 1.634], [0.068, 1.833, 1.244], [-0.126, 0.173, 2.984], [-0.784, 1.225, 3.857], [0.029, 0.009, -1.349], [-0.626, 1.143, -1.818], [-1.748, 1.029, -2.633], [-2.213, -0.235, -2.965], [-3.613, -0.387, -3.972], [-1.578, -1.381, -2.503], [-0.453, -1.252, -1.699], [3.774, -2.246, -0.563], [2.615, -1.901, 0.84], [2.722, -0.511, -1.89], [1.539, 1.185, -0.426], [0.775, -0.232, 3.448], [-0.785, -0.679, 2.813], [-1.676, 1.62, 3.378], [-1.065, 0.797, 4.817], [-0.19, 1.96, 4.013], [-0.271, 2.122, -1.528], [-2.261, 1.906, -2.998], [-1.959, -2.354, -2.777], [0.055, -2.137, -1.341]],
 "forces": [[0.4, 0.6, -1.7], [-0.7, -1.8, 1.4], [1.0, 1.0, 0.5], [0.4, 0.9, 0.2], [0.1, -3.3, 1.6], [-0.4, 2.6, -0.1], [-3.1, -8.7, -3.0], [-366.7, -446.3, -94.2], [-0.2, 0.2, -1.0], [-3.2, 0.6, -0.9], [3.0, 0.5, 3.0], [-1.0, 3.2, -0.9], [-0.5, -0.7, -0.7], [4.1, -3.5, 2.7], [-4.5, 1.1, -3.4], [-0.3, 0.1, 0.5], [-0.3, -0.1, 0.7], [0.0, 0.3, -0.4], [0.4, 0.4, -0.2], [-1.2, 0.7, -0.1], [1.1, -0.9, -0.7], [-6.5, -8.6, -0.6], [-6.2, -6.9, -2.4], [383.1, 470.3, 99.2], [0.0, -1.1, -0.3], [-0.1, 0.0, -0.5], [0.4, 0.7, 0.1], [0.8, -1.4, 0.9]]}